Enthalpies of isomers, computed (gas phase, 298.15 K):

**C4H10OSSi (±0.3 kcal/mol)**

{"isomer": "CSCO/C=C/[SiH3]", "delta_h_relative_to_the_lowest_isomer_listed_kcal_per_mol": 0.0}
{"isomer": "C=C[SiH2]C[S@@](C)=O", "delta_h_relative_to_the_lowest_isomer_listed_kcal_per_mol": 0.5}
{"isomer": "CSC[SiH2][C@@H]1CO1", "delta_h_relative_to_the_lowest_isomer_listed_kcal_per_mol": 5.3}

**C15H15Br (±0.7 kcal/mol)**

{"isomer": "Cc1ccc(C[C@@H](Br)c2ccccc2)cc1", "delta_h_relative_to_the_lowest_isomer_listed_kcal_per_mol": 0.0}
{"isomer": "Br[C@@H](CCc1ccccc1)c1ccccc1", "delta_h_relative_to_the_lowest_isomer_listed_kcal_per_mol": 1.8}

**C11H19NO (±0.2 kcal/mol)**

{"isomer": "C=C/C=C\\[C@@H]1CCN(C)[C@H](CO)C1", "delta_h_relative_to_the_lowest_isomer_listed_kcal_per_mol": 0.0}
{"isomer": "C=C/C=C/[C@@H]1CCN(C)[C@H](CO)C1", "delta_h_relative_to_the_lowest_isomer_listed_kcal_per_mol": 1.5}
{"isomer": "C=C/C=C\\[C@@H]1CCN(C)[C@@H](CO)C1", "delta_h_relative_to_the_lowest_isomer_listed_kcal_per_mol": 2.0}
{"isomer": "C=C/C=C/[C@@H]1CCN(C)[C@@H](CO)C1", "delta_h_relative_to_the_lowest_isomer_listed_kcal_per_mol": 3.6}

**C20H24N4 (±0.3 kcal/mol)**

{"isomer": "C#C[C@@H]1NCC[C@@H]1[C@@H](C)c1ccc(/C=N/[C@@H]2CCc3c[nH]cc32)[nH]1", "delta_h_relative_to_the_lowest_isomer_listed_kcal_per_mol": 0.0}
{"isomer": "C#C[C@@H]1NCC[C@@H]1[C@H](C)c1ccc(/C=N/[C@@H]2CCc3c[nH]cc32)[nH]1", "delta_h_relative_to_the_lowest_isomer_listed_kcal_per_mol": 1.1}
{"isomer": "C#C[C@@H]1NCC[C@@H]1[C@@H](C)c1ccc(/C=N/[C@H]2CCc3c[nH]cc32)[nH]1", "delta_h_relative_to_the_lowest_isomer_listed_kcal_per_mol": 1.3}
{"isomer": "C#C[C@@H]1NCC[C@@H]1[C@H](C)c1ccc(/C=N\\[C@H]2CCc3c[nH]cc32)[nH]1", "delta_h_relative_to_the_lowest_isomer_listed_kcal_per_mol": 4.4}